**Conformers, calculated (gas phase, atoms numbered as in the SMILES, hydrogens last, ±0.4 kJ/mol)**

C=C(C)/C=C\Br:

conformer: shape, relative energy (kJ/mol)
1: C1-C2-C4-C5 -179°, 0.0
2: C1-C2-C4-C5 -44°, 4.5

13
C=C(C)/C=C\Br conformer 1, 0.0 kJ/mol
C 1.7002 0.1637 0.7808
C 0.5043 -0.0717 0.2165
C 0.0727 -1.4720 -0.1071
C -0.3472 1.0842 -0.0603
C -1.5682 1.2076 -0.5910
Br -2.7112 -0.1520 -1.2209
H 2.0208 1.1686 1.0185
H 2.3764 -0.6458 1.0150
H 0.8547 -2.1719 0.1796
H -0.1275 -1.5885 -1.1708
H -0.8424 -1.7354 0.4205
H 0.0923 2.0358 0.2225
H -2.0248 2.1774 -0.7032

13
C=C(C)/C=C\Br conformer 2, 4.5 kJ/mol
C -0.8253 -1.3138 -0.2786
C 0.1108 -0.3608 -0.2341
C 1.1416 -0.1992 -1.3147
C 0.2373 0.5802 0.8884
C -0.7055 1.2543 1.5478
Br -2.5558 1.1860 1.2070
H -0.8751 -1.9952 -1.1168
H -1.5460 -1.4395 0.5147
H 1.0169 -0.9521 -2.0893
H 1.0681 0.7879 -1.7724
H 2.1482 -0.2892 -0.9030
H 1.2524 0.8043 1.2041
H -0.4675 1.9373 2.3469

C=CC/C=C/Br:

1: C1-C2-C3-C4 -116°; C2-C3-C4-C5 -117°, 0.0
2: C1-C2-C3-C4 9°; C2-C3-C4-C5 -116°, 0.2
3: C1-C2-C3-C4 -116°; C2-C3-C4-C5 11°, 0.5
4: C1-C2-C3-C4 -121°; C2-C3-C4-C5 120°, 1.9

13
C=CC/C=C/Br conformer 1, 0.0 kJ/mol
C -2.0372 0.0406 1.2782
C -0.7484 0.2694 1.0341
C -0.1916 0.5793 -0.3255
C 0.7469 -0.4975 -0.7911
C 2.0342 -0.2745 -1.0271
Br 3.2144 -1.6285 -1.5963
H -2.3902 -0.1898 2.2725
H -2.7721 0.0812 0.4849
H -0.0300 0.2157 1.8445
H -1.0158 0.6764 -1.0352
H 0.3391 1.5335 -0.3048
H 0.3406 -1.4941 -0.9140
H 2.5101 0.6885 -0.9203

13
C=CC/C=C/Br conformer 2, 0.2 kJ/mol
C 0.7296 -0.9669 1.5361
C 0.7766 0.3364 1.2680
C 0.1011 1.0100 0.1047
C -0.8397 0.1205 -0.6461
C -0.6394 -0.2254 -1.9115
Br -1.8132 -1.3581 -2.8555
H 1.2481 -1.3755 2.3909
H 0.1813 -1.6571 0.9092
H 1.3461 0.9896 1.9190
H -0.4486 1.8784 0.4787
H 0.8609 1.4045 -0.5747
H -1.7051 -0.2594 -0.1168
H 0.2023 0.1029 -2.5021

13
C=CC/C=C/Br conformer 3, 0.5 kJ/mol
C 0.1013 1.7770 -1.1879
C -0.4673 0.6164 -0.8680
C -0.8279 0.2118 0.5266
C -0.0776 -0.9884 1.0385
C 0.9765 -1.5125 0.4248
Br 1.8974 -3.0100 1.1055
H 0.3372 2.0247 -2.2124
H 0.3416 2.5108 -0.4299
H -0.6909 -0.1013 -1.6500
H -1.8963 -0.0167 0.5740
H -0.6647 1.0505 1.2077
H -0.4256 -1.4292 1.9644
H 1.3963 -1.1331 -0.4933

13
C=CC/C=C/Br conformer 4, 1.9 kJ/mol
C 0.6912 -1.9741 0.9281
C 1.0227 -0.7429 0.5463
C 0.1098 0.4443 0.6462
C -0.1340 1.0717 -0.6965
C -1.3462 1.1806 -1.2249
Br -1.6542 1.9559 -2.9148
H -0.2836 -2.1879 1.3465
H 1.3836 -2.7976 0.8334
H 2.0057 -0.5614 0.1254
H -0.8371 0.1472 1.0979
H 0.5651 1.1920 1.3024
H 0.7257 1.4330 -1.2483
H -2.2489 0.8392 -0.7417